# Conformers of CS(=O)(=O)c1nnnn1/C(=C/Cl)C(=O)OC(F)F, computed (gas phase, atoms numbered as in the SMILES, hydrogens last, ±0.4 kJ/mol)

{"conformer": "1", "shape": "C1-S2-C5-N6 50°; N8-N9-C10-C11 62°; N9-C10-C13-O14 -167°; C10-C13-O15-C16 -169°; C13-O15-C16-F17 -94°", "relative_energy_kj_per_mol": 0.0}
{"conformer": "2", "shape": "C1-S2-C5-N6 70°; N8-N9-C10-C11 55°; N9-C10-C13-O14 15°; C10-C13-O15-C16 176°; C13-O15-C16-F17 83°", "relative_energy_kj_per_mol": 1.6}
{"conformer": "3", "shape": "C1-S2-C5-N6 43°; N8-N9-C10-C11 -45°; N9-C10-C13-O14 -19°; C10-C13-O15-C16 -176°; C13-O15-C16-F17 -85°", "relative_energy_kj_per_mol": 6.2}